Distorted molecules: calculated positions (Å), relaxed positions (Å), forces (eV/Å, ±0.009) and work on the way back, half of force times distance (eV); atoms in the order of the SMILES, hydrogens last

O=C(Cc1ccco1)O/N=C/[N+](=O)[O-]:

atom,x (Å),y (Å),z (Å),x0 (Å),y0 (Å),z0 (Å),Fx (eV/Å),Fy (eV/Å),Fz (eV/Å),work (eV)
O1,-3.06,-0.12,1.37,-3.06,-0.12,1.40,0.22,-0.24,-0.03,0.00
C2,-1.88,-0.23,1.22,-1.88,-0.19,1.23,0.28,1.72,0.34,0.04
C3,-0.86,0.90,1.37,-0.88,0.93,1.39,-2.40,0.68,2.04,0.05
C4,-0.34,1.38,0.13,-0.31,1.37,0.09,3.23,0.51,-3.79,0.12
C5,0.94,1.29,-0.49,0.91,1.26,-0.48,-2.39,-0.59,2.56,0.06
C6,0.83,1.88,-1.74,0.82,1.89,-1.76,-0.26,1.12,-1.80,0.02
C7,-0.46,2.34,-1.86,-0.46,2.33,-1.87,0.60,-0.58,0.29,0.00
O8,-1.18,2.02,-0.76,-1.17,2.02,-0.75,-0.10,-0.05,0.65,0.00
O9,-1.40,-1.42,0.81,-1.40,-1.43,0.80,0.73,-1.82,-0.54,0.01
N10,0.02,-1.52,0.77,-0.02,-1.49,0.77,-1.18,1.76,0.79,0.05
C11,0.36,-2.60,0.26,0.36,-2.58,0.25,0.37,-0.81,-0.39,-0.01
N12,1.81,-2.80,0.16,1.80,-2.80,0.15,-1.64,0.20,0.02,0.01
O13,2.55,-1.95,0.51,2.56,-1.93,0.54,1.41,1.91,0.86,0.04
O14,2.13,-3.85,-0.32,2.11,-3.87,-0.34,0.45,-2.24,-0.95,0.03
H15,-0.08,0.64,2.04,-0.07,0.61,2.04,0.67,-0.42,0.23,0.01
H16,-1.42,1.73,1.89,-1.43,1.74,1.86,0.29,-0.74,-0.49,0.00
H17,1.77,0.77,-0.04,1.77,0.77,-0.04,0.23,0.03,-0.05,0.00
H18,1.59,2.03,-2.50,1.59,2.01,-2.49,-0.24,-0.15,0.42,0.00
H19,-0.99,2.84,-2.64,-1.00,2.86,-2.63,-0.04,0.06,0.00,0.00
H20,-0.25,-3.39,-0.12,-0.25,-3.38,-0.15,-0.23,-0.36,-0.16,0.00

Sum of the work: 0.45 eV. Energy above the relaxed shape: 0.46 eV

C/C(O)=C/C(N)=O:

atom,x (Å),y (Å),z (Å),x0 (Å),y0 (Å),z0 (Å),Fx (eV/Å),Fy (eV/Å),Fz (eV/Å),work (eV)
C1,0.25,0.06,-2.29,0.24,0.07,-2.30,-2.71,-1.39,-1.91,0.02
C2,0.05,0.42,-0.89,0.07,0.45,-0.87,0.42,1.43,1.63,0.04
O3,0.03,1.73,-0.71,-0.02,1.77,-0.68,-0.52,0.91,2.00,0.06
C4,0.04,-0.41,0.19,0.01,-0.44,0.14,-0.57,-3.67,-1.88,0.11
C5,-0.20,-0.02,1.53,-0.16,0.02,1.51,0.53,2.14,1.07,0.04
N6,-0.24,-0.95,2.51,-0.21,-0.93,2.48,-0.28,1.16,0.55,0.00
O7,-0.29,1.20,1.83,-0.25,1.22,1.81,-0.15,-0.39,-0.25,0.00
H8,1.10,0.54,-2.68,1.14,0.54,-2.70,0.93,0.30,-0.32,0.02
H9,0.28,-1.06,-2.42,0.31,-1.01,-2.42,0.16,1.18,0.09,0.03
H10,-0.66,0.44,-2.94,-0.61,0.44,-2.88,1.66,-0.71,1.41,0.08
H11,-0.10,1.91,0.34,-0.12,1.89,0.29,0.25,-0.86,-2.06,0.06
H12,0.04,-1.52,-0.09,0.08,-1.50,-0.07,0.13,1.57,0.65,0.02
H13,-0.33,-0.59,3.49,-0.33,-0.63,3.43,0.13,-0.96,-1.62,0.07
H14,-0.14,-1.88,2.21,-0.15,-1.90,2.27,0.02,-0.71,0.64,0.03

Sum of the work: 0.58 eV. Energy above the relaxed shape: 0.60 eV

O=C(Cc1ccc(F)cc1)[C@H](O)CO:

atom,x (Å),y (Å),z (Å),x0 (Å),y0 (Å),z0 (Å),Fx (eV/Å),Fy (eV/Å),Fz (eV/Å),work (eV)
O1,2.32,1.68,0.49,2.33,1.72,0.52,1.19,0.58,-0.18,0.01
C2,1.20,1.26,0.42,1.22,1.26,0.46,-1.03,-1.41,1.24,0.01
C3,0.74,0.09,1.33,0.78,0.10,1.32,1.49,0.42,-0.53,0.03
C4,0.27,-1.08,0.57,0.26,-1.06,0.51,-2.00,-3.17,-3.74,0.09
C5,-1.14,-1.55,0.53,-1.05,-1.51,0.63,4.83,3.66,2.88,0.43
C6,-1.59,-2.57,-0.15,-1.52,-2.57,-0.13,3.43,-1.34,-2.85,0.09
C7,-0.65,-3.16,-1.04,-0.66,-3.17,-1.03,0.37,-0.26,-0.43,0.00
F8,-1.01,-4.20,-1.78,-1.11,-4.19,-1.78,-1.05,-0.86,-0.35,0.05
C9,0.67,-2.79,-1.26,0.65,-2.75,-1.18,-3.67,3.05,4.60,0.28
C10,1.10,-1.76,-0.42,1.10,-1.70,-0.41,1.26,2.56,1.28,0.08
C11,0.23,1.89,-0.53,0.23,1.85,-0.54,-0.59,-3.06,-2.82,0.08
O12,0.75,2.97,-1.15,0.79,3.00,-1.12,1.97,1.63,-0.25,0.06
C13,-1.03,2.26,0.07,-1.08,2.24,0.13,-2.80,-2.36,4.32,0.22
O14,-0.81,3.08,1.23,-0.84,3.10,1.22,0.08,0.25,-1.17,0.01
H15,1.64,-0.22,1.89,1.64,-0.19,1.92,-0.37,0.40,0.02,0.01
H16,0.00,0.46,2.01,0.00,0.46,2.00,-0.44,0.18,0.46,0.00
H17,-1.68,-1.05,1.29,-1.71,-1.03,1.34,-1.37,0.42,0.60,0.04
H18,-2.54,-2.86,-0.05,-2.54,-2.93,-0.04,-3.35,-1.45,0.02,0.05
H19,1.29,-3.27,-1.85,1.29,-3.26,-1.89,2.46,-2.13,-2.85,0.05
H20,2.16,-1.34,-0.55,2.13,-1.36,-0.51,-1.40,-0.85,0.28,0.04
H21,-0.05,1.10,-1.36,0.03,1.09,-1.31,0.63,0.81,1.48,0.06
H22,1.69,2.98,-0.86,1.72,3.01,-0.84,-0.47,0.24,-0.37,-0.01
H23,-1.71,2.68,-0.62,-1.72,2.70,-0.62,-0.62,0.96,-1.05,0.01
H24,-1.64,1.34,0.51,-1.59,1.36,0.52,1.47,1.57,-1.09,0.05
H25,-0.33,3.82,0.84,-0.35,3.85,0.87,-0.02,0.19,0.50,0.01

Sum of the work: 1.75 eV. Energy above the relaxed shape: 1.75 eV